## Tautomers, computed (isolated molecules, 298.15 K, ±2 kJ/mol)

tautomer A: tautomer B, ΔH (A to B) (kJ/mol), ΔG (A to B) (kJ/mol)
COC(O)=C1CCCC(OC)N1: COC(=O)C1CCCC(OC)N1, -100, -98
C=C(O)c1nc2cc(F)ccc2[nH]1: CC(=O)c1nc2ccc(F)cc2[nH]1, -46, -49
C=C(O)C1N=c2ccc(F)cc2=N1: CC(=O)c1nc2ccc(F)cc2[nH]1, -194, -197
CC(O)=C1N=c2ccc(F)cc2=N1: CC(=O)c1nc2ccc(F)cc2[nH]1, -93, -95
CC(=O)C1N=c2ccc(F)cc2=N1: CC(=O)c1nc2ccc(F)cc2[nH]1, -151, -150